# Effects of one substituent, computed (isolated molecules, 298.15 K, ±2 kJ/mol)

## Bond dissociation enthalpy

{"substituent": "H", "molecule": "CC(N)O", "product": "C[CH]N + [OH]", "bond_dissociation_enthalpy_kj_per_mol": 394}
{"substituent": "4-methylphenyl", "molecule": "Cc1ccc(CC(N)O)cc1", "product": "Cc1ccc(C[CH]N)cc1 + [OH]", "bond_dissociation_enthalpy_kj_per_mol": 398}
{"substituent": "formyl", "molecule": "NC(O)CC=O", "product": "N[CH]CC=O + [OH]", "bond_dissociation_enthalpy_kj_per_mol": 397}
{"substituent": "dimethylphosphino", "molecule": "CP(C)CC(N)O", "product": "CP(C)C[CH]N + [OH]", "bond_dissociation_enthalpy_kj_per_mol": 390}
{"substituent": "4-nitrophenyl", "molecule": "NC(O)Cc1ccc([N+](=O)[O-])cc1", "product": "N[CH]Cc1ccc([N+](=O)[O-])cc1 + [OH]", "bond_dissociation_enthalpy_kj_per_mol": 394}
{"substituent": "acetamido", "molecule": "CC(=O)NCC(N)O", "product": "CC(=O)NC[CH]N + [OH]", "bond_dissociation_enthalpy_kj_per_mol": 397}
{"substituent": "allyl", "molecule": "C=CCCC(N)O", "product": "C=CCC[CH]N + [OH]", "bond_dissociation_enthalpy_kj_per_mol": 396}
{"substituent": "carbamoyl", "molecule": "NC(=O)CC(N)O", "product": "N[CH]CC(N)=O + [OH]", "bond_dissociation_enthalpy_kj_per_mol": 400}
{"substituent": "4-methoxyphenyl", "molecule": "COc1ccc(CC(N)O)cc1", "product": "COc1ccc(C[CH]N)cc1 + [OH]", "bond_dissociation_enthalpy_kj_per_mol": 397}
{"substituent": "bromo", "molecule": "NC(O)CBr", "product": "N[CH]CBr + [OH]", "bond_dissociation_enthalpy_kj_per_mol": 373}
{"substituent": "carboxy", "molecule": "NC(O)CC(=O)O", "product": "N[CH]CC(=O)O + [OH]", "bond_dissociation_enthalpy_kj_per_mol": 398}
{"substituent": "hydroxymethyl", "molecule": "NC(O)CCO", "product": "N[CH]CCO + [OH]", "bond_dissociation_enthalpy_kj_per_mol": 401}
{"substituent": "acetoxy", "molecule": "CC(=O)OCC(N)O", "product": "CC(=O)OC[CH]N + [OH]", "bond_dissociation_enthalpy_kj_per_mol": 385}
{"substituent": "propargyl", "molecule": "C#CCCC(N)O", "product": "C#CCC[CH]N + [OH]", "bond_dissociation_enthalpy_kj_per_mol": 394}
{"substituent": "benzyl", "molecule": "NC(O)CCc1ccccc1", "product": "N[CH]CCc1ccccc1 + [OH]", "bond_dissociation_enthalpy_kj_per_mol": 395}
{"substituent": "4-pyridyl", "molecule": "NC(O)Cc1ccncc1", "product": "N[CH]Cc1ccncc1 + [OH]", "bond_dissociation_enthalpy_kj_per_mol": 395}
{"substituent": "carboxymethyl", "molecule": "NC(O)CCC(=O)O", "product": "N[CH]CCC(=O)O + [OH]", "bond_dissociation_enthalpy_kj_per_mol": 397}
{"substituent": "cyclobutyl", "molecule": "NC(O)CC1CCC1", "product": "N[CH]CC1CCC1 + [OH]", "bond_dissociation_enthalpy_kj_per_mol": 395}
{"substituent": "2-oxopropyl", "molecule": "CC(=O)CCC(N)O", "product": "CC(=O)CC[CH]N + [OH]", "bond_dissociation_enthalpy_kj_per_mol": 393}
{"substituent": "dimethylamino", "molecule": "CN(C)CC(N)O", "product": "CN(C)C[CH]N + [OH]", "bond_dissociation_enthalpy_kj_per_mol": 395}
{"substituent": "4-aminophenyl", "molecule": "Nc1ccc(CC(N)O)cc1", "product": "N[CH]Cc1ccc(N)cc1 + [OH]", "bond_dissociation_enthalpy_kj_per_mol": 399}

## Proton affinity

{"substituent": "4-(trifluoromethyl)phenyl", "molecule": "CP(C)CPc1ccc(C(F)(F)F)cc1", "product": "CP(C)C[PH2+]c1ccc(C(F)(F)F)cc1", "proton_affinity_kj_per_mol": 912}
{"substituent": "4-nitrophenyl", "molecule": "CP(C)CPc1ccc([N+](=O)[O-])cc1", "product": "CP(C)C[PH2+]c1ccc([N+](=O)[O-])cc1", "proton_affinity_kj_per_mol": 899}
{"substituent": "cyclobutyl", "molecule": "CP(C)CPC1CCC1", "product": "CP(C)C[PH2+]C1CCC1", "proton_affinity_kj_per_mol": 944}
{"substituent": "H", "molecule": "CP(C)CP", "product": "CP(C)C[PH3+]", "proton_affinity_kj_per_mol": 875}
{"substituent": "4-methylphenyl", "molecule": "Cc1ccc(PCP(C)C)cc1", "product": "Cc1ccc([PH2+]CP(C)C)cc1", "proton_affinity_kj_per_mol": 946}
{"substituent": "hydroxymethyl", "molecule": "CP(C)CPCO", "product": "CP(C)C[PH2+]CO", "proton_affinity_kj_per_mol": 909}